**Geometry of ClCC=C=Cc1ccncc1, C9H8ClN, calculated (isolated molecules, Å, at the energy minimum)**

19
ClCC=C=Cc1ccncc1
C -1.448 0.433 -0.725
Cl -2.599 -2.992 -1.393
C 0.719 0.746 0.387
H -1.004 2.095 0.422
H -4.146 -1.246 -1.214
C 1.279 -0.461 -0.033
H 3.424 1.809 2.121
C -0.649 1.148 0.031
N 3.341 0.024 1.109
H 3.026 -1.700 0.034
C 2.798 1.175 1.506
C 1.509 1.578 1.177
C 2.575 -0.768 0.349
C -3.122 -1.357 -0.872
H -2.231 -0.204 -2.539
H 1.129 2.525 1.533
C -2.226 -0.316 -1.461
H 0.712 -1.149 -0.645
H -3.088 -1.340 0.212

Rotational constants (GHz): 2.188, 0.404, 0.350